Electron affinities of radicals (computed, gas phase, 298.15 K, from a machine-learned potential, ±0.03 eV)

radical	anion	electron affinity (eV)
C1CCC2CCCCC3CC[N]CC23CC1	C1CCC2CCCCC3CC[N-]CC23CC1	0.988